Conformers, computed (gas phase, atoms numbered as in the SMILES, hydrogens last, machine-learned potential, ±0.4 kJ/mol):

**C[C@H](Oc1cncc2[nH]cc(NO)c12)[C@H]1CCc2ncnnc21**

conformer	shape	ΔE (kJ/mol)
1	C1-C2-O3-C4 139°; C2-O3-C4-C5 -56°; C10-C11-N12-O13 -118°; C11-N12-O13-H33 -82°; C1-C2-C15-C16 60°	0.0
2	C1-C2-O3-C4 148°; C2-O3-C4-C5 -68°; C10-C11-N12-O13 -116°; C11-N12-O13-H33 -122°; C1-C2-C15-C16 -76°; hydrogen bond O13-H···N22 1.98 Å	3.8
3	C1-C2-O3-C4 85°; C2-O3-C4-C5 -6°; C10-C11-N12-O13 -26°; C11-N12-O13-H33 125°; C1-C2-C15-C16 171°	6.9
4	C1-C2-O3-C4 58°; C2-O3-C4-C5 -94°; C10-C11-N12-O13 24°; C11-N12-O13-H33 -142°; C1-C2-C15-C16 66°; hydrogen bond N12-H···N22 2.10 Å	7.0
5	C1-C2-O3-C4 88°; C2-O3-C4-C5 -13°; C10-C11-N12-O13 -118°; C11-N12-O13-H33 -85°; C1-C2-C15-C16 171°	7.1

**N#C[C@H](CCCO)Cc1ccccc1**

conformer	shape	ΔE (kJ/mol)
1	C2-C3-C4-C5 61°; C3-C4-C5-C6 -177°; C4-C5-C6-O7 61°; C5-C6-O7-H22 65°; C2-C3-C8-C9 -173°	0.0
2	C2-C3-C4-C5 55°; C3-C4-C5-C6 55°; C4-C5-C6-O7 51°; C5-C6-O7-H22 69°; C2-C3-C8-C9 -63°	0.1
3	C2-C3-C4-C5 59°; C3-C4-C5-C6 -178°; C4-C5-C6-O7 60°; C5-C6-O7-H22 65°; C2-C3-C8-C9 -64°	0.8
4	C2-C3-C4-C5 -61°; C3-C4-C5-C6 173°; C4-C5-C6-O7 -61°; C5-C6-O7-H22 -65°; C2-C3-C8-C9 -177°	1.5
5	C2-C3-C4-C5 176°; C3-C4-C5-C6 -62°; C4-C5-C6-O7 74°; C5-C6-O7-H22 179°; C2-C3-C8-C9 -64°	1.9

**CCCC(=O)O[C@H](C)Cc1ccncc1**

conformer	shape	ΔE (kJ/mol)
1	C1-C2-C3-C4 -66°; C2-C3-C4-O5 -35°; C3-C4-O6-C7 -178°; C4-O6-C7-C8 -119°; O6-C7-C9-C10 -58°	0.0
2	C1-C2-C3-C4 -69°; C2-C3-C4-O5 -20°; C3-C4-O6-C7 178°; C4-O6-C7-C8 -157°; O6-C7-C9-C10 -171°	0.6
3	C1-C2-C3-C4 -68°; C2-C3-C4-O5 -30°; C3-C4-O6-C7 179°; C4-O6-C7-C8 -88°; O6-C7-C9-C10 -63°	1.3
4	C1-C2-C3-C4 180°; C2-C3-C4-O5 2°; C3-C4-O6-C7 -179°; C4-O6-C7-C8 -157°; O6-C7-C9-C10 -169°	1.3
5	C1-C2-C3-C4 59°; C2-C3-C4-O5 -119°; C3-C4-O6-C7 -179°; C4-O6-C7-C8 -157°; O6-C7-C9-C10 -173°	2.0

**NC(=O)C[C@](c1c[nH]cn1)([C@@H]1CCCc2ccccc21)S(N)(=O)=O**

conformer	shape	ΔE (kJ/mol)
1	H25-N1-C2-O3 11°; N1-C2-C4-C5 138°; C2-C4-C5-C6 -46°; C4-C5-C6-C7 174°; C4-C5-C11-C12 77°; hydrogen bond N22-H···O3 1.84 Å	0.0
2	H25-N1-C2-O3 -170°; N1-C2-C4-C5 -89°; C2-C4-C5-C6 -52°; C4-C5-C6-C7 -7°; C4-C5-C11-C12 81°; hydrogen bond N1-H···O23 2.01 Å	9.2
3	H25-N1-C2-O3 -176°; N1-C2-C4-C5 -75°; C2-C4-C5-C6 88°; C4-C5-C6-C7 162°; C4-C5-C11-C12 -56°; hydrogen bond N1-H···N10 1.96 Å	11.7
4	H25-N1-C2-O3 -166°; N1-C2-C4-C5 -84°; C2-C4-C5-C6 -160°; C4-C5-C6-C7 -101°; C4-C5-C11-C12 -160°; hydrogen bond N22-H···O3 2.00 Å; hydrogen bond N22-H···N10 2.16 Å	15.3
5	H25-N1-C2-O3 160°; N1-C2-C4-C5 140°; C2-C4-C5-C6 -47°; C4-C5-C6-C7 176°; C4-C5-C11-C12 65°; hydrogen bond N22-H···O3 1.86 Å	16.1

**O=C[C@H](O)[C@H](O)c1ccc(F)cc1**

conformer	shape	ΔE (kJ/mol)
1	O1-C2-C3-O4 -5°; C2-C3-O4-H16 9°; C2-C3-C5-O6 62°; C3-C5-O6-H18 50°; C3-C5-C7-C8 -71°; hydrogen bond O4-H···O1 2.01 Å	0.0
2	O1-C2-C3-O4 0°; C2-C3-O4-H16 2°; C2-C3-C5-O6 -57°; C3-C5-O6-H18 -171°; C3-C5-C7-C8 -97°; hydrogen bond O4-H···O1 2.01 Å	7.6
3	O1-C2-C3-O4 1°; C2-C3-O4-H16 -5°; C2-C3-C5-O6 175°; C3-C5-O6-H18 -42°; C3-C5-C7-C8 79°; hydrogen bond O4-H···O1 2.04 Å; hydrogen bond O6-H···O4 2.18 Å	9.6

**CC(C)[C@H]1COCO1**

conformer	shape	ΔE (kJ/mol)
1	C1-C2-C4-C5 -174°	0.0
2	C1-C2-C4-C5 -56°	2.1
3	C1-C2-C4-C5 71°	2.6
4	C1-C2-C4-C5 -60°	6.9
5	C1-C2-C4-C5 -59°	7.4